Enthalpies of isomers, calculated (gas phase, 298.15 K, machine-learned potential, ±1 kJ/mol)

C10H15ClO3:

isomer: enthalpy above the lowest of these (kJ/mol)
- COC(=O)[C@H]1C[C@H](Cl)CC[C@H]1C(C)=O: 11.4
- COC(=O)[C@H]1C[C@@H](Cl)CC[C@H]1C(C)=O: 8.2
- COC(=O)[C@H]1C[C@@H](Cl)CC[C@@H]1C(C)=O: 5.5
- COC(=O)[C@H]1C[C@H](Cl)CC[C@@H]1C(C)=O: 0.0

C10H9F3O2S:

- C=C[C@H](O/C=C/c1cccs1)OC(F)(F)F: 5.3
- C=C[C@H](O/C=C\c1cccs1)OC(F)(F)F: 0.0